Calculated enthalpies of homolysis of NCC1CCN(C=O)CC1 (gas phase, 298.15 K, ±2 kJ/mol)

bond,radicals formed,enthalpy of homolysis (kJ/mol)
C-H,NCC1[CH]CN(C=O)CC1 + hydrogen atom ([H]),421.0
N-H,[NH]CC1CCN(C=O)CC1 + hydrogen atom ([H]),415.4
C-H,NC[C]1CCN(C=O)CC1 + hydrogen atom ([H]),409.1
C-N,NCC1CC[N]CC1 + formyl radical ([CH]=O),399.1
C-H,NCC1CCN([C]=O)CC1 + hydrogen atom ([H]),394.2
C-H,NCC1C[CH]N(C=O)CC1 + hydrogen atom ([H]),393.9
C-H,N[CH]C1CCN(C=O)CC1 + hydrogen atom ([H]),386.3
C-N,amino radical ([NH2]) + [CH2]C1CCN(C=O)CC1,360.7
C-C,[CH2]N + O=CN1CC[CH]CC1,343.3